Computed bonds broken and formed (isolated molecules, 298.15 K, bond dissociation enthalpies in kcal/mol, ±0.4 kcal/mol)

C=CC(C)CCC + [H][H] -> CCC + C=CCC; broken C-C in C=CC(C)CCC 73.4, H-H in [H][H] 104.1; formed C-H in CCC 101.4, C-H in C=CCC 84.4; ΔH 177.5 - 185.8 = -8.3 kcal/mol